# Computed enthalpies of isomers (gas phase, 298.15 K)

## C14H11N (±3 kJ/mol)

{"isomer": "c1ccc(-c2c[nH]c3ccccc23)cc1", "delta_h_relative_to_the_lowest_isomer_listed_kj_per_mol": 0.0}
{"isomer": "N#CC(c1ccccc1)c1ccccc1", "delta_h_relative_to_the_lowest_isomer_listed_kj_per_mol": 53.6}
{"isomer": "C(=Cc1ccccc1)=Cc1ccncc1", "delta_h_relative_to_the_lowest_isomer_listed_kj_per_mol": 178.7}
{"isomer": "C#CCC=C=CCc1ccc(C#N)cc1", "delta_h_relative_to_the_lowest_isomer_listed_kj_per_mol": 378.8}

## C10H23NSi (±2 kJ/mol)

{"isomer": "CN(C)[C@H]1CC[C@@H]([Si](C)(C)C)C1", "delta_h_relative_to_the_lowest_isomer_listed_kj_per_mol": 0.0}
{"isomer": "CC(C)CN(C)/C=C/[Si](C)(C)C", "delta_h_relative_to_the_lowest_isomer_listed_kj_per_mol": 10.7}

## C10H16 (±0.8 kJ/mol)

{"isomer": "C1C[C@H]2CC[C@H]3C[C@H]3[C@H]2C1", "delta_h_relative_to_the_lowest_isomer_listed_kj_per_mol": 0.0}
{"isomer": "C1C[C@H]2CC[C@H]3C[C@@H]3[C@H]2C1", "delta_h_relative_to_the_lowest_isomer_listed_kj_per_mol": 112.9}
{"isomer": "C1C[C@H]2CC[C@H]3C[C@@H]3[C@@H]2C1", "delta_h_relative_to_the_lowest_isomer_listed_kj_per_mol": 158.5}

## C11H17N3O3 (±1.1 kJ/mol)

{"isomer": "CCc1nonc1/C(C[C@H]1CCCCO1)=N/O", "delta_h_relative_to_the_lowest_isomer_listed_kj_per_mol": 0.0}
{"isomer": "CCc1nonc1/C(C[C@H]1CCCCO1)=N\\O", "delta_h_relative_to_the_lowest_isomer_listed_kj_per_mol": 26.2}

## C7H12ClNO3 (±2 kJ/mol)

{"isomer": "CC(=O)NC[C@H](CCl)OC(C)=O", "delta_h_relative_to_the_lowest_isomer_listed_kj_per_mol": 0.0}
{"isomer": "O=[N+]([O-])[C@H]1CC[C@H](Cl)[C@@H]1CCO", "delta_h_relative_to_the_lowest_isomer_listed_kj_per_mol": 328.8}

## C8H17NO (±0.8 kJ/mol)

{"isomer": "CC(C)(C)C/C(O)=C/CN", "delta_h_relative_to_the_lowest_isomer_listed_kj_per_mol": 0.0}
{"isomer": "CC(C)(C)C/C(O)=C\\CN", "delta_h_relative_to_the_lowest_isomer_listed_kj_per_mol": 21.2}